**Calculated reaction enthalpies from bond strengths (gas phase, 298.15 K, bond dissociation enthalpies in kJ/mol, ±2 kJ/mol)**

COC(=O)CNC(=O)NCS(C)(=O)=O + F -> COC(=O)CNF + CS(=O)(=O)CNC=O: ΔH 282 kJ/mol
  broken: N-C in COC(=O)CNC(=O)NCS(C)(=O)=O 405, F-H in F 570
  formed: N-F in COC(=O)CNF 293, C-H in CS(=O)(=O)CNC=O 400

CC(C)COCC(C)C + BrBr -> CC(C)COCC(C)Br + CBr: ΔH -28 kJ/mol
  broken: C-C in CC(C)COCC(C)C 374, Br-Br in BrBr 192
  formed: C-Br in CC(C)COCC(C)Br 300, C-Br in CBr 294